Bonds broken and formed (computed, isolated molecules, 298.15 K, bond dissociation enthalpies in kcal/mol, machine-learned potential, ±0.5 kcal/mol):

CC(O)(C#N)C=O + Br (hydrogen bromide) → CBr (bromomethane) + N#CC(O)C=O; broken C-C in CC(O)(C#N)C=O 68.1, Br-H in Br (hydrogen bromide) 87.2; formed C-Br in CBr (bromomethane) 70.2, C-H in N#CC(O)C=O 74.9; ΔH 155.3 - 145.1 = 10.2 kcal/mol

CC(O)(C#N)CC#N + CCl (chloromethane) → C (methane) + N#CCC(O)(C#N)CCl; broken H-C in CC(O)(C#N)CC#N 104.2, C-Cl in CCl (chloromethane) 83.6; formed H-C in C (methane) 104.7, C-Cl in N#CCC(O)(C#N)CCl 84.6; ΔH 187.8 - 189.3 = -1.5 kcal/mol

CC(O)(C#N)CCO + O (water) → CO (methanol) + N#CC(O)CCO; broken C-C in CC(O)(C#N)CCO 78.8, O-H in O (water) 118.6; formed C-O in CO (methanol) 91.8, C-H in N#CC(O)CCO 85.8; ΔH 197.4 - 177.6 = 19.8 kcal/mol

CC(O)(C#N)CF + BrBr (bromine) → N#CC(O)(CF)CBr + Br (hydrogen bromide); broken C-H in CC(O)(C#N)CF 104.4, Br-Br in BrBr (bromine) 46.0; formed C-Br in N#CC(O)(CF)CBr 70.3, H-Br in Br (hydrogen bromide) 87.2; ΔH 150.4 - 157.5 = -7.1 kcal/mol

CC(O)(C#N)CO + CCl (chloromethane) → CCC(O)(C#N)CO + Cl (hydrogen chloride); broken C-H in CC(O)(C#N)CO 104.1, C-Cl in CCl (chloromethane) 83.6; formed C-C in CCC(O)(C#N)CO 92.4, H-Cl in Cl (hydrogen chloride) 103.0; ΔH 187.7 - 195.4 = -7.7 kcal/mol

CC(O)(C#N)C[N+](=O)[O-] + F (hydrogen fluoride) → N#CC(O)(CF)C[N+](=O)[O-] + [H][H] (hydrogen); broken C-H in CC(O)(C#N)C[N+](=O)[O-] 104.6, F-H in F (hydrogen fluoride) 136.3; formed C-F in N#CC(O)(CF)C[N+](=O)[O-] 112.0, H-H in [H][H] (hydrogen) 104.1; ΔH 240.9 - 216.1 = 24.8 kcal/mol

CC(O)(C#N)S(C)(=O)=O + O (water) → CS(=O)(=O)O + CC(O)C#N; broken S-C in CC(O)(C#N)S(C)(=O)=O 54.9, O-H in O (water) 118.6; formed S-O in CS(=O)(=O)O 90.4, C-H in CC(O)C#N 85.2; ΔH 173.5 - 175.6 = -2.1 kcal/mol

CC(O)(C#N)[N+](=O)[O-] + C (methane) → CC(C)(O)C#N + O=[NH+][O-]; broken C-N in CC(O)(C#N)[N+](=O)[O-] 44.1, C-H in C (methane) 104.7; formed C-C in CC(C)(O)C#N 77.8, N-H in O=[NH+][O-] 70.4; ΔH 148.8 - 148.2 = 0.6 kcal/mol